# Reaction enthalpies from bond strengths (computed, gas phase, 298.15 K, bond dissociation enthalpies in kJ/mol, ±2 kJ/mol)

NC(=O)c1ccc(C(=O)O)o1 + S (hydrogen sulfide) → NC(=O)c1ccc(S)o1 + O=CO (formic acid): ΔH 50.2 kJ/mol
  broken: C-C in NC(=O)c1ccc(C(=O)O)o1 471.0, S-H in S (hydrogen sulfide) 380.5
  formed: C-S in NC(=O)c1ccc(S)o1 389.7, C-H in O=CO (formic acid) 411.6

NCc1ccc(Br)o1 + C (methane) → CN (methylamine) + Cc1ccc(Br)o1: ΔH 15.8 kJ/mol
  broken: N-C in NCc1ccc(Br)o1 292.9, C-H in C (methane) 438.0
  formed: N-C in CN (methylamine) 352.4, C-H in Cc1ccc(Br)o1 362.7

NCc1ccc(Cc2ccccc2)o1 + OO (hydrogen peroxide) → NO (hydroxylamine) + OCc1ccc(Cc2ccccc2)o1: ΔH -87.6 kJ/mol
  broken: N-C in NCc1ccc(Cc2ccccc2)o1 291.6, O-O in OO (hydrogen peroxide) 209.5
  formed: N-O in NO (hydroxylamine) 265.9, C-O in OCc1ccc(Cc2ccccc2)o1 322.8

Nc1ccc(C2CC2)o1 + Br (hydrogen bromide) → NBr + c1coc(C2CC2)c1 (2-cyclopropylfuran): ΔH 109.0 kJ/mol
  broken: N-C in Nc1ccc(C2CC2)o1 461.6, Br-H in Br (hydrogen bromide) 364.7
  formed: N-Br in NBr 217.8, C-H in c1coc(C2CC2)c1 (2-cyclopropylfuran) 499.5

O=C(O)c1ccc(C2CC2)o1 + Cl (hydrogen chloride) → O=C(O)c1ccc(Cl)o1 + C1CC1 (cyclopropane): ΔH 69.2 kJ/mol
  broken: C-C in O=C(O)c1ccc(C2CC2)o1 514.8, Cl-H in Cl (hydrogen chloride) 431.1
  formed: C-Cl in O=C(O)c1ccc(Cl)o1 422.0, C-H in C1CC1 (cyclopropane) 454.7